## Bond lengths and angles (computed, gas phase, atoms numbered as in the SMILES, hydrogens last)

### C#CCOC(=O)COC(C)=O

bond	length (Å)
C1#C2	1.204
C2-C3	1.459
C3-O4	1.436
O4-C5	1.345
C5=O6	1.197
C5-C7	1.513
C7-O8	1.414
O8-C9	1.355
C9-C10	1.495
C9=O11	1.202

angle	value (degrees)
C1-C2-C3	179.5
C2-C3-O4	111.5
C3-O4-C5	114.8
O4-C5-O6	125.1
O4-C5-C7	109.4
O6-C5-C7	125.6
C5-C7-O8	110.9
C7-O8-C9	113.9
O8-C9-C10	110.9
O8-C9-O11	122.7
C10-C9-O11	126.4

### C#CCOC(=O)CO[N+](=O)[O-]

bond	length (Å)
C1#C2	1.204
C2-C3	1.458
C3-O4	1.439
O4-C5	1.342
C5=O6	1.196
C5-C7	1.514
C7-O8	1.416
O8-N9	1.417
N9=O10	1.204
N9-O11	1.193

angle	value (degrees)
C1-C2-C3	179.5
C2-C3-O4	111.5
C3-O4-C5	114.8
O4-C5-O6	125.6
O4-C5-C7	109.1
O6-C5-C7	125.2
C5-C7-O8	111.6
C7-O8-N9	112.4
O8-N9-O10	117.1
O8-N9-O11	112.6
O10-N9-O11	130.4

### C=C(C)CC(=O)OCN(C)C

bond	length (Å)
C1=C2	1.334
C2-C3	1.499
C2-C4	1.510
C4-C5	1.511
C5=O6	1.208
C5-O7	1.337
O7-C8	1.468
C8-N9	1.410
N9-C10	1.453
N9-C11	1.453

angle	value (degrees)
C1-C2-C3	122.9
C1-C2-C4	120.8
C3-C2-C4	116.3
C2-C4-C5	110.3
C4-C5-O6	124.7
C4-C5-O7	111.6
O6-C5-O7	123.6
C5-O7-C8	114.9
O7-C8-N9	110.3
C8-N9-C10	113.6
C8-N9-C11	113.5
C10-N9-C11	112.1

### C=C(C)CC(=O)OCOC(F)(F)F

bond	length (Å)
C1=C2	1.333
C2-C3	1.498
C2-C4	1.501
C4-C5	1.506
C5=O6	1.197
C5-O7	1.368
O7-C8	1.405
C8-O9	1.417
O9-C10	1.346
C10-F11	1.318
C10-F12	1.338
C10-F13	1.333

angle	value (degrees)
C1-C2-C3	122.8
C1-C2-C4	120.6
C3-C2-C4	116.6
C2-C4-C5	113.6
C4-C5-O6	127.1
C4-C5-O7	109.7
O6-C5-O7	123.2
C5-O7-C8	115.2
O7-C8-O9	110.9
C8-O9-C10	115.7
O9-C10-F11	108.0
O9-C10-F12	112.0
O9-C10-F13	112.9
F11-C10-F12	108.5